Reaction enthalpies from bond strengths (calculated, isolated molecules, 298.15 K, bond dissociation enthalpies in kcal/mol, ±0.6 kcal/mol):

CS(=O)(=O)CC(=O)C=CCC(N)=O + methane (C) -> CC=CCC(N)=O + CS(=O)(=O)CC=O: ΔH 14.3 kcal/mol
  broken: C-C in CS(=O)(=O)CC(=O)C=CCC(N)=O 103.1, C-H in methane (C) 104.7
  formed: C-C in CC=CCC(N)=O 102.5, C-H in CS(=O)(=O)CC=O 91.0

C#CCC(=O)c1cccc(Cc2ccccc2)c1 + chlorine (ClCl) -> O=C(CCl)c1cccc(Cc2ccccc2)c1 + chloroacetylene (C#CCl): ΔH -9.2 kcal/mol
  broken: C-C in C#CCC(=O)c1cccc(Cc2ccccc2)c1 118.4, Cl-Cl in chlorine (ClCl) 57.8
  formed: C-Cl in O=C(CCl)c1cccc(Cc2ccccc2)c1 75.8, C-Cl in chloroacetylene (C#CCl) 109.6

CC(C)c1ncc(C(F)(F)F)cn1 + water (O) -> CC(O)c1ncc(C(F)(F)F)cn1 + methane (C): ΔH 6.8 kcal/mol
  broken: C-C in CC(C)c1ncc(C(F)(F)F)cn1 77.7, O-H in water (O) 118.6
  formed: C-O in CC(O)c1ncc(C(F)(F)F)cn1 84.8, C-H in methane (C) 104.7

COCS(=O)(=O)NCC(C)(C)C + chloromethane (CCl) -> CCNS(=O)(=O)COC + CC(C)(C)Cl: ΔH -3.9 kcal/mol
  broken: C-C in COCS(=O)(=O)NCC(C)(C)C 83.4, C-Cl in chloromethane (CCl) 83.6
  formed: C-C in CCNS(=O)(=O)COC 85.5, C-Cl in CC(C)(C)Cl 85.4

CC(=O)OCCc1cccc(-c2ccccc2)c1 + methane (C) -> CCCc1cccc(-c2ccccc2)c1 + acetic acid (CC(=O)O): ΔH -4.8 kcal/mol
  broken: C-O in CC(=O)OCCc1cccc(-c2ccccc2)c1 89.9, C-H in methane (C) 104.7
  formed: C-C in CCCc1cccc(-c2ccccc2)c1 90.1, O-H in acetic acid (CC(=O)O) 109.3

CC(CC[N+](=O)[O-])OO + water (O) -> CC(CCO)OO + O=[NH+][O-]: ΔH 15.9 kcal/mol
  broken: C-N in CC(CC[N+](=O)[O-])OO 63.7, O-H in water (O) 118.6
  formed: C-O in CC(CCO)OO 96.0, N-H in O=[NH+][O-] 70.4